**Conformers, computed (isolated molecules, atoms numbered as in the SMILES, hydrogens last, from a machine-learned potential, ±0.004 eV)**

**C#Cc1ccc2nc(S(=O)(=O)c3cc(C)cc(F)c3)ncc2c1**

| conformer | shape | energy above the lowest (eV) |
| --- | --- | --- |
| 1 | N7-C8-S9-O10 -113°; C8-S9-C12-C13 -92° | 0.000 |
| 2 | N7-C8-S9-O10 119°; C8-S9-C12-C13 91° | 0.001 |
| 3 | N7-C8-S9-O10 -119°; C8-S9-C12-C13 -90° | 0.002 |
| 4 | N7-C8-S9-O10 -3°; C8-S9-C12-C13 92° | 0.004 |

**C#Cc1ccc2ncc(NO)nc2c1NN**

| conformer | shape | energy above the lowest (eV) |
| --- | --- | --- |
| 1 | C8-C9-N10-O11 -38°; C9-N10-O11-H22 125°; C13-C14-N15-N16 -142°; C14-N15-N16-H24 33° | 0.000 |
| 2 | C8-C9-N10-O11 170°; C9-N10-O11-H22 1°; C13-C14-N15-N16 -142°; C14-N15-N16-H24 32°; hydrogen bond O11-H···N12 1.96 Å | 0.048 |
| 3 | C8-C9-N10-O11 38°; C9-N10-O11-H22 -126°; C13-C14-N15-N16 51°; C14-N15-N16-H24 38° | 0.067 |
| 4 | C8-C9-N10-O11 -156°; C9-N10-O11-H22 -103°; C13-C14-N15-N16 -51°; C14-N15-N16-H24 -41°; hydrogen bond N16-H···N12 2.24 Å | 0.117 |
| 5 | C8-C9-N10-O11 36°; C9-N10-O11-H22 -125°; C13-C14-N15-N16 -135°; C14-N15-N16-H24 -142°; hydrogen bond N15-H···N12 2.18 Å | 0.140 |

**C#Cc1ccc2nccnc2c1N[C@H]1CCN[C@@H]1P(C)C**

| conformer | shape | energy above the lowest (eV) |
| --- | --- | --- |
| 1 | C11-C12-N13-C14 -140°; C12-N13-C14-C15 64°; N17-C18-P19-C20 175°; hydrogen bond N13-H···N10 2.12 Å | 0.000 |
| 2 | C11-C12-N13-C14 -146°; C12-N13-C14-C15 52°; N17-C18-P19-C20 164°; hydrogen bond N13-H···N10 2.12 Å | 0.018 |
| 3 | C11-C12-N13-C14 145°; C12-N13-C14-C15 123°; N17-C18-P19-C20 176°; hydrogen bond N13-H···N10 2.13 Å | 0.034 |
| 4 | C11-C12-N13-C14 132°; C12-N13-C14-C15 164°; N17-C18-P19-C20 51°; hydrogen bond N13-H···N10 2.14 Å | 0.062 |
| 5 | C11-C12-N13-C14 -156°; C12-N13-C14-C15 66°; N17-C18-P19-C20 -174°; hydrogen bond N13-H···N10 2.11 Å | 0.083 |

**C#Cc1cccc(B(O)O)c1Sc1cncnc1**

| conformer | shape | energy above the lowest (eV) |
| --- | --- | --- |
| 1 | C6-C7-B8-O9 174°; C7-B8-O9-H23 3°; C7-B8-O10-H24 179°; C7-C11-S12-C13 114°; C11-S12-C13-C14 -45° | 0.000 |
| 2 | C6-C7-B8-O9 12°; C7-B8-O9-H23 -178°; C7-B8-O10-H24 -2°; C7-C11-S12-C13 83°; C11-S12-C13-C14 -124° | 0.042 |

**C#Cc1cccc(C#CC(F)(F)F)c1**

| conformer | shape | energy above the lowest (eV) |
| --- | --- | --- |
| 1 | differs in other angles | 0.000 |
| 2 | differs in other angles | 0.000 |

**C#Cc1cccc(C(=O)NC[C@H](CCO)c2ccccn2)c1**

| conformer | shape | energy above the lowest (eV) |
| --- | --- | --- |
| 1 | C6-C7-C8-O9 -21°; C7-C8-N10-C11 171°; C8-N10-C11-C12 -116°; N10-C11-C12-C13 55°; C11-C12-C13-C14 57°; hydrogen bond N10-H···N21 2.13 Å | 0.000 |
| 2 | C6-C7-C8-O9 -156°; C7-C8-N10-C11 180°; C8-N10-C11-C12 75°; N10-C11-C12-C13 -156°; C11-C12-C13-C14 63°; hydrogen bond O15-H···O9 1.99 Å | 0.022 |
| 3 | C6-C7-C8-O9 -23°; C7-C8-N10-C11 178°; C8-N10-C11-C12 99°; N10-C11-C12-C13 -62°; C11-C12-C13-C14 -75°; hydrogen bond O15-H···O9 1.86 Å | 0.045 |
| 4 | C6-C7-C8-O9 159°; C7-C8-N10-C11 171°; C8-N10-C11-C12 -111°; N10-C11-C12-C13 55°; C11-C12-C13-C14 62°; hydrogen bond N10-H···N21 2.16 Å | 0.070 |
| 5 | C6-C7-C8-O9 25°; C7-C8-N10-C11 176°; C8-N10-C11-C12 -118°; N10-C11-C12-C13 180°; C11-C12-C13-C14 153°; hydrogen bond O15-H···N21 2.00 Å | 0.118 |